Computed isomers (gas phase, 298.15 K):

C15H18N6O2S (±0.3 kcal/mol):

isomer,ΔH relative to the lowest isomer listed (kcal/mol)
CC(=O)c1cc(/N=N\c2cc(N(C(C)=O)C(C)(C)C)ncn2)sn1,8.8
CC(=O)c1cc(/N=N/c2cc(N(C(C)=O)C(C)(C)C)ncn2)sn1,0.0

C12H11ClO (±0.6 kcal/mol):

isomer,ΔH relative to the lowest isomer listed (kcal/mol)
C#CC[C@@H](C=O)Cc1ccc(Cl)cc1,33.0
CC#CCC(=O)Cc1ccc(Cl)cc1,24.9
CC(=O)CC=C=Cc1ccc(Cl)cc1,22.6
O=C/C(=C/c1ccc(Cl)cc1)C1CC1,22.5
C=C/C=C(\CCl)C(=O)c1ccccc1,11.4
Cl[C@@H](Cc1ccco1)c1ccccc1,0.0

C10H15NO2Si (±0.2 kcal/mol):

isomer,ΔH relative to the lowest isomer listed (kcal/mol)
CC#C[C@@H]1C(=O)NC(=O)[C@@H]1[Si](C)(C)C,0.8
CC#C[C@@H]1C(=O)NC(=O)[C@H]1[Si](C)(C)C,0.0

C11H14OS (±0.6 kcal/mol):

isomer,ΔH relative to the lowest isomer listed (kcal/mol)
C=C[C@@H](CC)S/C=C\c1ccco1,31.4
C=C(CO/C=C/CC)c1cccs1,30.2
C=C(CC)CO/C=C\c1cccs1,28.4
COCC(=S)CCc1ccccc1,16.6
COCCC(=S)Cc1ccccc1,15.4
C/C(=C\c1ccc(C)cc1)[S@@](C)=O,14.9
COCC(=S)Cc1ccc(C)cc1,14.6
CC(C)(C)C(=C=O)Cc1cccs1,13.2
COCCC(=S)c1ccc(C)cc1,11.9
CCC(=S)Cc1ccc(OC)cc1,11.6
CCCC(=S)c1ccc(OC)cc1,9.0
CC(C)CC(=S)Oc1ccccc1,0.0

C13H22 (±0.2 kcal/mol):

isomer,ΔH relative to the lowest isomer listed (kcal/mol)
C1CC[C@@H]2[C@@H](C1)CC[C@H]1CCC[C@@H]12,8.7
C1CC[C@@H]2[C@H](C1)CC[C@@H]1CCC[C@@H]12,8.4
C1CC[C@@H]2[C@@H](C1)CC[C@@H]1CCC[C@@H]12,1.0
C1CC[C@@H]2[C@@H](C1)CC[C@@H]1CCC[C@H]12,0.0

C12H12O3 (±0.2 kcal/mol):

isomer,ΔH relative to the lowest isomer listed (kcal/mol)
CC(=O)/C=C\c1cccc(OC(C)=O)c1,4.0
CC(=O)/C=C/c1cccc(OC(C)=O)c1,0.0